Conformers, computed (gas phase, atoms numbered as in the SMILES, hydrogens last, ±0.1 kcal/mol)

CC(=O)[C@]1(NN)[C@@H](C(C)(C)C)CN[C@@H]1N:

| conformer | shape | relative energy (kcal/mol) |
| --- | --- | --- |
| 1 | C1-C2-C4-N5 49°; C2-C4-N5-N6 46°; C4-N5-N6-H20 -167°; C4-C7-C8-C9 176°; N13-C14-N15-H36 58°; hydrogen bond N15-H···O3 2.20 Å | 0.00 |
| 2 | C1-C2-C4-N5 178°; C2-C4-N5-N6 67°; C4-N5-N6-H20 -81°; C4-C7-C8-C9 -53°; N13-C14-N15-H36 -48°; hydrogen bond N6-H···O3 2.24 Å | 1.41 |
| 3 | C1-C2-C4-N5 -3°; C2-C4-N5-N6 74°; C4-N5-N6-H20 -101°; C4-C7-C8-C9 -169°; N13-C14-N15-H36 -53°; hydrogen bond N15-H···O3 2.29 Å | 2.25 |
| 4 | C1-C2-C4-N5 159°; C2-C4-N5-N6 -48°; C4-N5-N6-H20 -160°; C4-C7-C8-C9 -176°; N13-C14-N15-H36 61°; hydrogen bond N6-H···O3 2.21 Å | 2.85 |
| 5 | C1-C2-C4-N5 -29°; C2-C4-N5-N6 -43°; C4-N5-N6-H20 105°; C4-C7-C8-C9 59°; N13-C14-N15-H36 69° | 4.03 |

CC(=O)[C@@]1(NN)CC[C@@H](/C(=N/C(F)(F)c2ncon2)N(C)C)C1:

| conformer | shape | relative energy (kcal/mol) |
| --- | --- | --- |
| 1 | C1-C2-C4-N5 162°; C2-C4-N5-N6 -60°; C4-N5-N6-H28 84°; C8-C9-C10-N11 33°; C10-N11-C12-F13 90° | 0.00 |
| 2 | C1-C2-C4-N5 165°; C2-C4-N5-N6 -62°; C4-N5-N6-H28 -159°; C8-C9-C10-N11 82°; C10-N11-C12-F13 27° | 1.04 |
| 3 | C1-C2-C4-N5 167°; C2-C4-N5-N6 -58°; C4-N5-N6-H28 40°; C8-C9-C10-N11 87°; C10-N11-C12-F13 153° | 2.12 |
| 4 | C1-C2-C4-N5 163°; C2-C4-N5-N6 -61°; C4-N5-N6-H28 -157°; C8-C9-C10-N11 114°; C10-N11-C12-F13 93° | 2.69 |
| 5 | C1-C2-C4-N5 167°; C2-C4-N5-N6 -58°; C4-N5-N6-H28 -81°; C8-C9-C10-N11 63°; C10-N11-C12-F13 68° | 7.47 |

CC(=O)[C@@]1(NN)CC[C@@H](/C(=N\C(F)(F)c2ncon2)N(C)C)C1:

| conformer | shape | relative energy (kcal/mol) |
| --- | --- | --- |
| 1 | C1-C2-C4-N5 -29°; C2-C4-N5-N6 -67°; C4-N5-N6-H28 -84°; C8-C9-C10-N11 -130°; C10-N11-C12-F13 -170° | 0.00 |
| 2 | C1-C2-C4-N5 -15°; C2-C4-N5-N6 -77°; C4-N5-N6-H28 155°; C8-C9-C10-N11 -112°; C10-N11-C12-F13 46° | 0.01 |
| 3 | C1-C2-C4-N5 163°; C2-C4-N5-N6 -61°; C4-N5-N6-H28 -158°; C8-C9-C10-N11 73°; C10-N11-C12-F13 85° | 1.00 |
| 4 | C1-C2-C4-N5 37°; C2-C4-N5-N6 75°; C4-N5-N6-H28 31°; C8-C9-C10-N11 -124°; C10-N11-C12-F13 -173° | 2.39 |
| 5 | C1-C2-C4-N5 36°; C2-C4-N5-N6 -175°; C4-N5-N6-H28 -92°; C8-C9-C10-N11 -118°; C10-N11-C12-F13 -170° | 3.61 |

CC(=O)[C@@]1(NN)CC[C@H](/C(=N/C(F)(F)c2ncon2)N(C)C)C1:

| conformer | shape | relative energy (kcal/mol) |
| --- | --- | --- |
| 1 | C1-C2-C4-N5 -166°; C2-C4-N5-N6 67°; C4-N5-N6-H28 -97°; C8-C9-C10-N11 5°; C10-N11-C12-F13 -147° | 0.00 |
| 2 | C1-C2-C4-N5 -34°; C2-C4-N5-N6 82°; C4-N5-N6-H28 87°; C8-C9-C10-N11 -30°; C10-N11-C12-F13 -165° | 3.12 |
| 3 | C1-C2-C4-N5 -43°; C2-C4-N5-N6 -51°; C4-N5-N6-H28 178°; C8-C9-C10-N11 -28°; C10-N11-C12-F13 90° | 3.34 |
| 4 | C1-C2-C4-N5 86°; C2-C4-N5-N6 61°; C4-N5-N6-H28 86°; C8-C9-C10-N11 -36°; C10-N11-C12-F13 24°; hydrogen bond N6-H···O3 2.28 Å | 3.42 |
| 5 | C1-C2-C4-N5 -107°; C2-C4-N5-N6 55°; C4-N5-N6-H28 147°; C8-C9-C10-N11 -23°; C10-N11-C12-F13 -23° | 4.07 |

CC(=O)[C@@]1(NN)CC[C@H](/C(=N\C(F)(F)c2ncon2)N(C)C)C1:

| conformer | shape | relative energy (kcal/mol) |
| --- | --- | --- |
| 1 | C1-C2-C4-N5 166°; C2-C4-N5-N6 -62°; C4-N5-N6-H28 -159°; C8-C9-C10-N11 128°; C10-N11-C12-F13 160° | 0.00 |
| 2 | C1-C2-C4-N5 -171°; C2-C4-N5-N6 64°; C4-N5-N6-H28 157°; C8-C9-C10-N11 130°; C10-N11-C12-F13 55° | 2.96 |
| 3 | C1-C2-C4-N5 44°; C2-C4-N5-N6 71°; C4-N5-N6-H28 29°; C8-C9-C10-N11 135°; C10-N11-C12-F13 45° | 4.70 |
| 4 | C1-C2-C4-N5 -44°; C2-C4-N5-N6 176°; C4-N5-N6-H28 -149°; C8-C9-C10-N11 129°; C10-N11-C12-F13 171° | 6.57 |
| 5 | C1-C2-C4-N5 155°; C2-C4-N5-N6 161°; C4-N5-N6-H28 -34°; C8-C9-C10-N11 130°; C10-N11-C12-F13 170° | 6.70 |

CC(=O)[C@@]1(NO)OCC[C@@H]2CCC[C@@]21B(O)O:

| conformer | shape | relative energy (kcal/mol) |
| --- | --- | --- |
| 1 | C1-C2-C4-N5 -80°; C2-C4-N5-O6 49°; C4-N5-O6-H22 106°; C13-C14-B15-O16 -64°; C14-B15-O16-H34 177°; C2 on C4 axial; N5 on C4 equatorial; C11 on C10 equatorial; C13 on C14 axial; B15 on C14 equatorial; hydrogen bond N5-H···O16 2.07 Å | 0.00 |
| 2 | C1-C2-C4-N5 -133°; C2-C4-N5-O6 47°; C4-N5-O6-H22 -70°; C13-C14-B15-O16 15°; C14-B15-O16-H34 174°; C2 on C4 equatorial; N5 on C4 axial; C11 on C10 axial; C13 on C14 equatorial; B15 on C14 axial; hydrogen bond O6-H···O3 2.23 Å; hydrogen bond O17-H···O7 1.98 Å | 2.74 |
| 3 | C1-C2-C4-N5 -71°; C2-C4-N5-O6 -22°; C4-N5-O6-H22 -86°; C13-C14-B15-O16 -64°; C14-B15-O16-H34 177°; C2 on C4 axial; N5 on C4 equatorial; C11 on C10 equatorial; C13 on C14 axial; B15 on C14 equatorial; hydrogen bond O6-H···O16 1.95 Å | 3.47 |
| 4 | C1-C2-C4-N5 -37°; C2-C4-N5-O6 -84°; C4-N5-O6-H22 126°; C13-C14-B15-O16 169°; C14-B15-O16-H34 7°; C2 on C4 axial; N5 on C4 equatorial; C11 on C10 equatorial; C13 on C14 axial; B15 on C14 equatorial; hydrogen bond O16-H···O3 1.86 Å | 3.54 |
| 5 | C1-C2-C4-N5 46°; C2-C4-N5-O6 60°; C4-N5-O6-H22 -132°; C13-C14-B15-O16 27°; C14-B15-O16-H34 175°; C2 on C4 equatorial; N5 on C4 axial; C11 on C10 axial; C13 on C14 equatorial; B15 on C14 axial; hydrogen bond O17-H···O3 2.21 Å; hydrogen bond O17-H···O7 2.17 Å | 4.76 |